Isomers of C5H7F3S2 (calculated, gas phase, 298.15 K, ±1.9 kJ/mol)

isomer: ΔH relative to the lowest isomer listed (kJ/mol)
C=CCSSCC(F)(F)F: 0.0
CSC1(SC(F)(F)F)CC1: 75.0